## Isomers (calculated, gas phase, 298.15 K)

### C21H34N2 (±4 kJ/mol)

isomer: ΔH relative to the lowest isomer listed (kJ/mol)
- C(#C[C@H]1CC[C@H]2CCCC[C@]23CCN[C@H]3CN1)C1CCCCC1: 110.1
- C=Cc1cnccc1C(C)(C)CNC[C@H]1CCC[C@@H](C(C)C)C1: 0.0
- C(#C[C@]12CCCC[C@@H]1C[C@H]1CCCN[C@@H]1CCC2)[C@@H]1CCNC1: 122.3

### C11H13NO2 (±3 kJ/mol)

- CC(=O)Nc1ccc(OC2CC2)cc1: 142.1
- NC(=O)[C@H]1Cc2cccc(CO)c2C1: 0.0
- C#Cc1ncc(C(O)O)cc1C(C)C: 224.5
- O=C(Nc1ccccc1)[C@H]1CCOC1: 58.5

### C9H10ClNO2 (±1 kJ/mol)

- COC/C(=N/O)c1ccc(Cl)cc1: 4.0
- COC/C(=N\O)c1ccc(Cl)cc1: 0.0

### C7H12N2O3 (±0.9 kJ/mol)

- CC(=O)CCN(C)/C=C/[N+](=O)[O-]: 0.0
- CC(=O)CCN(C)/C=C\[N+](=O)[O-]: 22.5